**Electron affinities of radicals, computed (isolated molecules, 298.15 K, ±0.5 kcal/mol)**

radical: anion; electron affinity (kcal/mol)
C#CCCC(C[NH])CO: C#CCCC(C[NH-])CO; 37.3
C#CCC(C)C[O]: C#CCC(C)C[O-]; 48.3
C#CCC(C[O])CC(C)(C)C: C#CCC(C[O-])CC(C)(C)C; 50.3
C#CCCC(CN)C[O]: C#CCCC(CN)C[O-]; 52.0
C#CCC(CO)C[CH]C(=O)O: C#CCC(CO)C[CH-]C(=O)O; 56.1
C#CCC(C[O])CC(F)(F)F: C#CCC(C[O-])CC(F)(F)F; 56.2
C#CCC(O)C[O]: C#CCC(O)C[O-]; 59.6
C#CCC(C[O])CO: C#CCC(C[O-])CO; 63.8
C#CCC([O])CO: C#CCC([O-])CO; 63.9
C#CCCC(CO)CC[O]: C#CCCC(CO)CC[O-]; 65.9
C#CCCC(C[O])CCO: C#CCCC(C[O-])CCO; 66.7
[C]#CCCC(CO)CCO: [C-]#CCCC(CO)CCO; 71.9
[C]#CCCC(CN)CO: [C-]#CCCC(CN)CO; 72.7
[C]#CCC(CO)CCC(=O)O: [C-]#CCC(CO)CCC(=O)O; 73.2
[C]#CCC(C)CO: [C-]#CCC(C)CO; 75.9
[C]#CCC(CO)CC(C)(C)C: [C-]#CCC(CO)CC(C)(C)C; 77.1
[C]#CCC(CO)CC(F)(F)F: [C-]#CCC(CO)CC(F)(F)F; 79.1
[C]#CCC(CO)CO: [C-]#CCC(CO)CO; 79.9
[C]#CCC(O)CO: [C-]#CCC(O)CO; 80.5
C#CCC(CO)CCC([O])=O: C#CCC(CO)CCC(=O)[O-]; 92.8